Computed reaction enthalpies from bond strengths (isolated molecules, 298.15 K, bond dissociation enthalpies in kcal/mol, from a machine-learned potential, ±0.5 kcal/mol)

C=CC=Cc1ccco1 + hydrogen bromide, Br -> C=CBr + 2-vinylfuran, C=Cc1ccco1: ΔH 13.2 kcal/mol
  broken: C-C in C=CC=Cc1ccco1 118.7, Br-H in hydrogen bromide, Br 87.2
  formed: C-Br in C=CBr 79.8, C-H in 2-vinylfuran, C=Cc1ccco1 112.9